Enthalpies of isomers, calculated (isolated molecules, 298.15 K)

C2H6BNO4S (±1.7 kJ/mol):

isomer: relative enthalpy (kJ/mol)
- O=C(O)[C@@H](NS)B(O)O: 0
- CS(=O)(=O)BC[N+](=O)[O-]: 677

C12H16N2 (±1 kJ/mol):

- C=C[C@@H](N/C=C/CN)c1ccccc1: 3
- C=C[C@@H](N/C=C\CN)c1ccccc1: 0

C9H14O (±0.8 kJ/mol):

- C=C[C@@H](O/C=C/C)C1CC1: 2
- C=C[C@@H](O/C=C\C)C1CC1: 0

C14H16O (±1 kJ/mol):

- C=CCc1cccc(/C=C/CC(C)=O)c1: 0
- C=CCc1cccc(/C=C\CC(C)=O)c1: 4